Calculated reaction enthalpies from bond strengths (isolated molecules, 298.15 K, bond dissociation enthalpies in kcal/mol, ±0.5 kcal/mol)

CC(=O)CC=CC(=O)CC=O + [H][H] -> CC(=O)CC=CC=O + CC=O
Broken: C-C in CC(=O)CC=CC(=O)CC=O 75.6, H-H in [H][H] 104.1
Formed: C-H in CC(=O)CC=CC=O 90.7, C-H in CC=O 95.3
ΔH = 179.7 - 186.0 = -6.3 kcal/mol

O=C(C=CC(O)Cl)CF + F -> O=C(C=CC(O)Cl)C(F)F + [H][H]
Broken: C-H in O=C(C=CC(O)Cl)CF 90.1, F-H in F 136.3
Formed: C-F in O=C(C=CC(O)Cl)C(F)F 107.3, H-H in [H][H] 104.1
ΔH = 226.4 - 211.4 = 15.0 kcal/mol